**Computed geometry (gas phase, Å, at the energy minimum)**

CSCC(=O)OC(=O)CF, C5H7FO3S

17
C5H7FO3S
C -1.867 1.215 -0.940
C 1.406 -1.324 -0.074
C 0.649 -0.256 -0.799
S 0.657 -1.647 1.538
F -1.605 0.906 0.373
H 0.607 -0.160 3.354
H 0.437 0.740 1.837
H 2.040 0.148 2.356
O -0.467 -0.765 -1.409
H 1.360 -2.260 -0.625
O 0.956 0.900 -0.868
H -1.349 2.136 -1.200
C 0.973 -0.064 2.335
C -1.412 0.123 -1.883
H -2.940 1.332 -1.070
O -1.882 -0.022 -2.967
H 2.438 -1.003 0.044

Rotational constants (GHz): 1.992, 0.759, 0.677

CSCC(=O)OC(=O)C[Si](C)(C)C, C8H16O3SSi

29
C8H16O3SSi
H 2.509 -1.282 0.384
O -2.165 -0.067 0.221
H -0.954 -1.396 -3.894
C -0.452 -0.949 1.655
H -2.023 2.265 -3.000
H 3.141 0.366 0.408
H -0.282 2.250 2.243
H 1.248 2.679 1.474
C -2.022 1.178 -2.981
C -1.235 -0.798 0.406
H -2.449 0.803 -3.909
C -0.496 -1.114 -2.949
O -2.473 -1.996 -1.911
H 2.166 -1.016 3.518
H 2.716 0.657 3.461
H 1.150 0.270 4.171
Si 1.041 0.229 1.695
H 0.505 -1.535 -2.871
O -0.673 -1.555 -0.608
S -0.295 0.679 -2.838
C -1.352 -1.603 -1.819
H -1.100 -0.701 2.495
C 0.421 1.968 1.459
C 2.229 -0.229 0.334
C 1.840 0.014 3.366
H -0.090 -1.972 1.755
H 1.781 -0.041 -0.642
H -2.596 0.831 -2.126
H -0.091 2.065 0.500

Rotational constants (GHz): 0.991, 0.381, 0.347

C[Si](C)(C)CC(=O)OC(=O)CBr, C7H13BrO3Si

25
C7H13BrO3Si
C 0.036 0.913 1.371
Si 1.031 -0.467 -0.912
C 0.869 -2.116 -0.065
O -2.861 2.769 1.309
H 1.234 1.848 -0.100
H 1.745 -2.330 0.550
H 2.081 0.713 0.983
H 2.729 0.597 -2.371
O -0.008 0.385 2.447
H 3.486 -0.539 -1.251
C 2.616 -0.376 -1.889
C -2.792 0.577 2.208
Br -2.864 -0.993 1.074
H 0.771 -2.917 -0.800
H -0.342 0.870 -2.475
C -2.241 1.760 1.455
H -1.365 -0.134 -1.448
H -0.498 -0.856 -2.804
C -0.431 -0.112 -2.008
C 1.168 0.891 0.417
H 2.630 -1.137 -2.671
H -2.171 0.319 3.055
H -3.809 0.813 2.493
H -0.008 -2.144 0.582
O -1.007 1.662 0.850

Rotational constants (GHz): 0.860, 0.397, 0.335

C[Si](C)(C)CC(=O)OC(=O)CCCO, C9H18O4Si

32
C9H18O4Si
H -1.830 0.243 -0.946
C 1.331 -0.595 1.982
H 1.802 2.474 -1.298
O -0.008 -1.801 0.082
C 0.104 0.185 2.357
C 0.733 2.280 -1.201
C -0.630 -0.417 3.547
H 2.278 -0.490 -1.768
H -1.574 -1.890 1.334
C 0.894 -1.076 -0.269
H 1.685 1.281 -4.164
H -2.201 1.290 -2.315
C -1.208 -1.790 3.231
O 2.043 -1.199 2.716
O 1.706 -0.457 0.625
H 0.048 -0.499 4.398
H 0.346 0.230 -4.631
H -1.776 -2.148 4.088
C 0.621 1.092 -4.022
H -0.560 0.264 1.499
C 1.216 -0.711 -1.666
H -1.896 -0.430 -2.569
C -1.593 0.444 -1.991
H -1.443 0.254 3.825
H 0.454 1.195 2.586
H 0.946 -1.546 -2.311
Si 0.217 0.810 -2.225
O -2.098 -1.750 2.128
H 0.075 1.957 -4.404
H 0.519 2.128 -0.142
H -0.401 -2.502 3.047
H 0.198 3.175 -1.523

Rotational constants (GHz): 1.026, 0.339, 0.311

C[Si](C)(C)CC(=O)OC(=O)Cc1ccc(F)cc1, C13H17FO3Si

35
C13H17FO3Si
H 1.062 1.579 -3.770
C 0.733 2.011 0.556
C 1.323 2.097 -1.751
H 0.178 -2.417 1.239
C 1.196 1.432 1.840
C -2.020 -1.671 -2.072
C -1.561 0.196 2.266
C 0.848 -0.699 3.950
H -2.136 -0.700 2.503
F -3.024 -2.528 -1.825
C 0.663 -1.472 0.986
H -3.142 0.011 -1.380
H -1.886 0.559 1.290
O 1.353 3.276 -1.913
C -1.157 0.552 -2.042
H 0.979 2.149 2.631
H 1.137 -1.635 -3.226
H 1.923 -0.887 3.958
H -1.808 0.962 3.002
O -0.210 2.728 0.393
H 1.737 -1.653 0.924
H 2.265 1.226 1.809
C 1.189 1.052 -2.826
H 0.635 0.066 4.697
H -0.735 -3.216 -2.794
O 1.475 1.506 -0.503
C -2.203 -0.329 -1.789
C -0.838 -2.160 -2.594
C 0.200 -1.265 -2.832
H 2.129 0.500 -2.870
H 0.316 -1.174 -0.004
Si 0.263 -0.174 2.259
C 0.054 0.093 -2.561
H -1.286 1.602 -1.810
H 0.349 -1.617 4.262

Rotational constants (GHz): 0.428, 0.329, 0.226

C[Si](C)(C)CC(=O)OC(=O)Cc1ccccc1, C13H18O3Si

35
C13H18O3Si
C 2.085 -1.691 -0.212
O -0.362 2.314 -1.494
H 0.226 -3.598 -2.307
C 2.161 1.913 -0.582
C -1.224 2.238 0.748
H 2.550 -1.728 0.765
C -0.194 2.184 -0.318
O 2.421 2.882 -1.222
C 0.886 -1.595 -2.713
C -0.528 -0.287 2.358
H 0.414 -1.548 -3.684
H -1.098 -0.673 -0.807
C -2.047 -0.515 -0.290
Si -1.807 0.498 1.253
H -0.830 2.740 1.632
H -2.079 2.791 0.361
H 3.893 0.810 -1.050
H -3.808 -0.242 2.502
H 1.663 0.401 -2.841
C -3.413 0.721 2.176
H 1.297 -3.680 -0.076
C 2.204 -0.539 -0.985
H 0.429 -0.363 1.841
C 1.594 -0.497 -2.240
H -3.275 1.341 3.063
C 2.979 0.655 -0.479
H -4.168 1.196 1.548
H -2.728 -0.024 -0.986
O 1.034 1.825 0.224
H -0.379 0.293 3.269
H -2.460 -1.495 -0.045
C 0.778 -2.746 -1.938
H 3.243 0.505 0.569
C 1.378 -2.791 -0.686
H -0.836 -1.294 2.646

Rotational constants (GHz): 0.531, 0.364, 0.274